Geometry and vibrations, calculated (gas phase, Å, at the energy minimum):

O=CC(O)(O)CO, C3H6O4

Harmonic vibrations (cm^-1): 98, 120, 212, 251, 296, 328, 380, 429, 462, 540, 618, 654, 847, 917, 995, 1077, 1113, 1126, 1158, 1249, 1353, 1372, 1397, 1426, 1464, 1508, 1779, 3009, 3052, 3125, 3682, 3823, 3823
Zero-point energy: 62.4 kcal/mol
Entropy at 298.15 K (vibrations below 60 cm^-1 counted as 60): 356.3 J/(mol K)
Rotational constants (GHz): 3.252, 2.505, 1.961

13
O=CC(O)(O)CO C3H6O4
H 1.080 -1.904 -0.350
C 0.328 -0.350 -1.197
H -0.485 -0.155 -1.893
O -1.252 -0.374 1.920
O -0.041 1.760 -0.240
H 0.134 2.271 0.556
C -1.217 -0.040 0.761
O 0.357 -1.739 -0.960
H 0.734 -0.083 1.822
H 1.258 0.024 -1.631
H -2.121 0.018 0.138
C 0.087 0.400 0.097
O 1.137 0.172 0.978

O=C(O)c1ccnc([C@H](O)c2nnon2)n1, C7H5N5O4

Harmonic vibrations (cm^-1): 23, 42, 50, 82, 145, 155, 172, 213, 262, 324, 344, 399, 415, 430, 483, 526, 573, 662, 666, 680, 694, 703, 724, 773, 807, 812, 848, 896, 930, 949, 1019, 1020, 1047, 1072, 1107, 1140, 1169, 1211, 1266, 1292, 1314, 1322, 1354, 1398, 1412, 1463, 1471, 1489, 1598, 1615, 1636, 1842, 3069, 3200, 3238, 3658, 3704
Zero-point energy: 87.1 kcal/mol
Entropy at 298.15 K (vibrations below 60 cm^-1 counted as 60): 477.7 J/(mol K)
Rotational constants (GHz): 0.860, 0.371, 0.294

21
O=C(O)c1ccnc([C@H](O)c2nnon2)n1 C7H5N5O4
O 1.531 -0.781 2.916
C 1.515 1.636 -1.158
O -1.241 -0.827 -2.610
N -3.711 0.083 0.584
O 2.934 0.948 2.772
C -2.124 -0.924 -0.405
H 0.880 -1.173 2.311
C 1.570 0.477 0.888
H 1.831 2.414 -1.838
C -0.916 -1.081 -1.275
H 2.820 2.177 0.491
C 2.059 1.515 0.109
H -0.569 -2.110 -1.166
N -2.723 0.296 -0.155
N 0.570 0.801 -1.605
C 2.090 0.250 2.286
H -0.793 -0.003 -2.850
O -3.776 -1.289 0.832
N -2.749 -1.893 0.188
C 0.174 -0.153 -0.775
N 0.629 -0.362 0.459